Reaction enthalpies from bond strengths (calculated, isolated molecules, 298.15 K, bond dissociation enthalpies in kcal/mol, from a machine-learned potential, ±0.6 kcal/mol)

CCC1(N(C)C)CNCC(S)C1S(N)(=O)=O + hydrogen chloride (Cl) → CCC1(N(C)C)C(Cl)NCC(S)C1S(N)(=O)=O + hydrogen ([H][H]); broken C-H in CCC1(N(C)C)CNCC(S)C1S(N)(=O)=O 92.2, Cl-H in hydrogen chloride (Cl) 103.0; formed C-Cl in CCC1(N(C)C)C(Cl)NCC(S)C1S(N)(=O)=O 79.3, H-H in hydrogen ([H][H]) 104.1; ΔH 195.2 - 183.4 = 11.8 kcal/mol